Reaction thermochemistry (calculated, isolated molecules, 298.15 K, ±3 kJ/mol):

{"reaction": "COC(=O)C1CC(C(C)=O)CO1 + O (water) ⇌ COC(=O)C1CC(C(C)(O)O)CO1", "type": "hydration of the carbonyl group", "delta_h_kj_per_mol": -27.1, "delta_g_kj_per_mol": 22.6}
{"reaction": "COC(=O)C1CC(C(C)=O)CO1 + CN (methylamine) ⇌ CN=C(C)C1COC(C(=O)OC)C1 + O (water)", "type": "imine formation with methylamine", "delta_h_kj_per_mol": -3.0, "delta_g_kj_per_mol": 1.3}
{"reaction": "COC(=O)C1CC(C(C)=O)CO1 + C#N (hydrogen cyanide) ⇌ COC(=O)C1CC(C(C)(O)C#N)CO1", "type": "addition of hydrogen cyanide to the carbonyl group", "delta_h_kj_per_mol": -41.8, "delta_g_kj_per_mol": 4.1}
{"reaction": "COC(=O)C1CC(C(C)=O)CO1 + [H][H] (hydrogen) ⇌ COC(=O)C1CC(C(C)O)CO1", "type": "hydrogenation of the C=O bond", "delta_h_kj_per_mol": -57.5, "delta_g_kj_per_mol": -22.9}
{"reaction": "COC(=O)C1CC(CN)CO1 + C (methane) ⇌ CC1CC(CN)CO1 + COC=O (methyl formate)", "type": "exchange of groups with methane", "delta_h_kj_per_mol": 24.0, "delta_g_kj_per_mol": 13.9}
{"reaction": "COC(=O)C1CC(CN)CO1 + O (water) ⇌ CO (methanol) + NCC1COC(C(=O)O)C1", "type": "hydrolysis of the C(=O)-O bond", "delta_h_kj_per_mol": 14.9, "delta_g_kj_per_mol": 8.4}
{"reaction": "COC(=O)C1CC(CN)CO1 + C (methane) ⇌ CN (methylamine) + COC(=O)C1CC(C)CO1", "type": "exchange of groups with methane", "delta_h_kj_per_mol": 20.6, "delta_g_kj_per_mol": 9.1}
{"reaction": "COC(=O)C1CC(CN)CO1 + ClCl (chlorine) ⇌ NCC1COC(C(=O)OCCl)C1 + Cl (hydrogen chloride)", "type": "chlorination of a saturated carbon", "delta_h_kj_per_mol": -115.8, "delta_g_kj_per_mol": -114.5}
{"reaction": "COC(=O)C1CC(Cc2ccccc2)CO1 + ClCl (chlorine) ⇌ COC(=O)C1CC(Cc2ccc(Cl)cc2)CO1 + Cl (hydrogen chloride)", "type": "chlorination of the aromatic ring", "delta_h_kj_per_mol": -124.3, "delta_g_kj_per_mol": -119.0}
{"reaction": "COC(=O)C1CC(Cc2ccccc2)CO1 + ClCl (chlorine) ⇌ COC(=O)C1OCC(Cc2ccccc2)C1Cl + Cl (hydrogen chloride)", "type": "chlorination of a saturated carbon", "delta_h_kj_per_mol": -124.6, "delta_g_kj_per_mol": -120.4}
{"reaction": "COC(=O)C1CC(Cc2ccccc2)CO1 + ClCl (chlorine) ⇌ COC(=O)C1CC(Cc2ccccc2Cl)CO1 + Cl (hydrogen chloride)", "type": "chlorination of the aromatic ring", "delta_h_kj_per_mol": -125.3, "delta_g_kj_per_mol": -119.9}
{"reaction": "COC(=O)C1CC(Cc2ccccc2)CO1 + C (methane) ⇌ COC(=O)C1CC(C)CO1 + Cc1ccccc1 (toluene)", "type": "exchange of groups with methane", "delta_h_kj_per_mol": 13.9, "delta_g_kj_per_mol": -0.6}
{"reaction": "COC(=O)C1CC(Cl)CO1 + O (water) ⇌ COC(=O)C1CC(O)CO1 + Cl (hydrogen chloride)", "type": "exchange of chlorine for hydroxyl", "delta_h_kj_per_mol": 7.1, "delta_g_kj_per_mol": 11.8}
{"reaction": "COC(=O)C1CC(Cl)CO1 + ClCl (chlorine) ⇌ COC(=O)C1CC(Cl)(Cl)CO1 + Cl (hydrogen chloride)", "type": "chlorination of a saturated carbon", "delta_h_kj_per_mol": -112.3, "delta_g_kj_per_mol": -108.6}
{"reaction": "COC(=O)C1CC(Cl)CO1 ⇌ COC(=O)C1CC=CO1 + Cl (hydrogen chloride)", "type": "loss of hydrogen chloride", "delta_h_kj_per_mol": 50.0, "delta_g_kj_per_mol": 5.2}
{"reaction": "COC(=O)C1CC(Cl)CO1 + C (methane) ⇌ CC1CC(Cl)CO1 + COC=O (methyl formate)", "type": "exchange of groups with methane", "delta_h_kj_per_mol": 20.9, "delta_g_kj_per_mol": 11.7}
{"reaction": "COC(=O)C1CC(N(C)C)CO1 + ClCl (chlorine) ⇌ COC(=O)C1CC(N(C)C)C(Cl)O1 + Cl (hydrogen chloride)", "type": "chlorination of a saturated carbon", "delta_h_kj_per_mol": -137.4, "delta_g_kj_per_mol": -133.8}
{"reaction": "COC(=O)C1CC(N(C)C)CO1 + O (water) ⇌ CN(C)C1COC(C(=O)O)C1 + CO (methanol)", "type": "hydrolysis of the C(=O)-O bond", "delta_h_kj_per_mol": 14.9, "delta_g_kj_per_mol": 12.5}
{"reaction": "COC(=O)C1CC(N(C)C)CO1 + ClCl (chlorine) ⇌ CN(C)C1COC(C(=O)OCCl)C1 + Cl (hydrogen chloride)", "type": "chlorination of a saturated carbon", "delta_h_kj_per_mol": -120.4, "delta_g_kj_per_mol": -116.6}
{"reaction": "COC(=O)C1CC(N(C)C)CO1 + C (methane) ⇌ CC1CC(N(C)C)CO1 + COC=O (methyl formate)", "type": "exchange of groups with methane", "delta_h_kj_per_mol": 23.7, "delta_g_kj_per_mol": 15.8}
{"reaction": "COC(=O)C1CC(OC(C)=O)CO1 + C (methane) ⇌ CC(=O)OC1COC(C)C1 + COC=O (methyl formate)", "type": "exchange of groups with methane", "delta_h_kj_per_mol": 22.8, "delta_g_kj_per_mol": 12.0}
{"reaction": "COC(=O)C1CC(OC(C)=O)CO1 + O (water) ⇌ CC(=O)OC1COC(C(=O)O)C1 + CO (methanol)", "type": "hydrolysis of the C(=O)-O bond", "delta_h_kj_per_mol": 19.7, "delta_g_kj_per_mol": 13.3}
{"reaction": "COC(=O)C1CC(OC(C)=O)CO1 + O (water) ⇌ CC(=O)O (acetic acid) + COC(=O)C1CC(O)CO1", "type": "hydrolysis of the C(=O)-O bond", "delta_h_kj_per_mol": 7.8, "delta_g_kj_per_mol": 2.3}
{"reaction": "COC(=O)C1CC(OC(C)=O)CO1 + ClCl (chlorine) ⇌ COC(=O)C1OCC(OC(C)=O)C1Cl + Cl (hydrogen chloride)", "type": "chlorination of a saturated carbon", "delta_h_kj_per_mol": -115.0, "delta_g_kj_per_mol": -112.7}
{"reaction": "COC(=O)C1CC(SC)CO1 + ClCl (chlorine) ⇌ COC(=O)C1CC(SCCl)CO1 + Cl (hydrogen chloride)", "type": "chlorination of a saturated carbon", "delta_h_kj_per_mol": -113.3, "delta_g_kj_per_mol": -109.2}
{"reaction": "COC(=O)C1CC(SC)CO1 + OO (hydrogen peroxide) ⇌ COC(=O)C1CC(S(C)=O)CO1 + O (water)", "type": "oxidation of the sulfur atom with hydrogen peroxide", "delta_h_kj_per_mol": -221.1, "delta_g_kj_per_mol": -211.8}
{"reaction": "COC(=O)C1CC(SC)CO1 + ClCl (chlorine) ⇌ COC(=O)C1CC(Cl)(SC)CO1 + Cl (hydrogen chloride)", "type": "chlorination of a saturated carbon", "delta_h_kj_per_mol": -124.8, "delta_g_kj_per_mol": -120.0}
{"reaction": "COC(=O)C1CC(SC)CO1 + C (methane) ⇌ COC=O (methyl formate) + CSC1COC(C)C1", "type": "exchange of groups with methane", "delta_h_kj_per_mol": 21.4, "delta_g_kj_per_mol": 13.4}
{"reaction": "COC(=O)C1CC(c2ccccc2)CO1 + O[N+](=O)[O-] (nitric acid) ⇌ COC(=O)C1CC(c2ccccc2[N+](=O)[O-])CO1 + O (water)", "type": "nitration of the aromatic ring with nitric acid", "delta_h_kj_per_mol": -116.5, "delta_g_kj_per_mol": -109.9}
{"reaction": "COC(=O)C1CC(c2ccccc2)CO1 + ClCl (chlorine) ⇌ COC(=O)C1CC(c2ccccc2)C(Cl)O1 + Cl (hydrogen chloride)", "type": "chlorination of a saturated carbon", "delta_h_kj_per_mol": -138.3, "delta_g_kj_per_mol": -136.6}
{"reaction": "COC(=O)C1CC(c2ccccc2)CO1 + C (methane) ⇌ CC1CC(c2ccccc2)CO1 + COC=O (methyl formate)", "type": "exchange of groups with methane", "delta_h_kj_per_mol": 23.9, "delta_g_kj_per_mol": 13.4}
{"reaction": "COC(=O)C1CC(c2ccccc2)CO1 + O[N+](=O)[O-] (nitric acid) ⇌ COC(=O)C1CC(c2ccc([N+](=O)[O-])cc2)CO1 + O (water)", "type": "nitration of the aromatic ring with nitric acid", "delta_h_kj_per_mol": -128.0, "delta_g_kj_per_mol": -123.1}
{"reaction": "COC(=O)C1CCOC1 + ClCl (chlorine) ⇌ O=C(OCCl)C1CCOC1 + Cl (hydrogen chloride)", "type": "chlorination of a saturated carbon", "delta_h_kj_per_mol": -110.6, "delta_g_kj_per_mol": -109.2}
{"reaction": "COC(=O)C1CCOC1 + ClCl (chlorine) ⇌ COC(=O)C1COCC1Cl + Cl (hydrogen chloride)", "type": "chlorination of a saturated carbon", "delta_h_kj_per_mol": -120.7, "delta_g_kj_per_mol": -117.4}
{"reaction": "COC(=O)C1CCOC1 + O (water) ⇌ CO (methanol) + O=C(O)C1CCOC1", "type": "hydrolysis of the C(=O)-O bond", "delta_h_kj_per_mol": 21.0, "delta_g_kj_per_mol": 15.8}
{"reaction": "COC(=O)C1CCOC1 + C (methane) ⇌ CC1CCOC1 + COC=O (methyl formate)", "type": "exchange of groups with methane", "delta_h_kj_per_mol": 37.6, "delta_g_kj_per_mol": 28.0}
{"reaction": "COC(=O)C1COC(C(=O)OO)C1 + C (methane) ⇌ COC(=O)C1COC(C)C1 + O=COO (performic acid)", "type": "exchange of groups with methane", "delta_h_kj_per_mol": 24.9, "delta_g_kj_per_mol": 15.2}
{"reaction": "COC(=O)C1COC(C(=O)OO)C1 + ClCl (chlorine) ⇌ O=C(OCCl)C1COC(C(=O)OO)C1 + Cl (hydrogen chloride)", "type": "chlorination of a saturated carbon", "delta_h_kj_per_mol": -110.1, "delta_g_kj_per_mol": -107.4}
{"reaction": "COC(=O)C1COC(C(=O)OO)C1 + O (water) ⇌ CO (methanol) + O=C(O)C1COC(C(=O)OO)C1", "type": "hydrolysis of the C(=O)-O bond", "delta_h_kj_per_mol": 23.6, "delta_g_kj_per_mol": 19.3}
{"reaction": "COC(=O)C1COC(C(=O)OO)C1 + C (methane) ⇌ CC1COC(C(=O)OO)C1 + COC=O (methyl formate)", "type": "exchange of groups with methane", "delta_h_kj_per_mol": 35.2, "delta_g_kj_per_mol": 24.3}
{"reaction": "COC(=O)C1COC(C(C)(C)C)C1 + C (methane) ⇌ CC1COC(C(C)(C)C)C1 + COC=O (methyl formate)", "type": "exchange of groups with methane", "delta_h_kj_per_mol": 36.5, "delta_g_kj_per_mol": 26.8}
{"reaction": "COC(=O)C1COC(C(C)(C)C)C1 + ClCl (chlorine) ⇌ COC(=O)C1(Cl)COC(C(C)(C)C)C1 + Cl (hydrogen chloride)", "type": "chlorination of a saturated carbon", "delta_h_kj_per_mol": -115.3, "delta_g_kj_per_mol": -112.8}
{"reaction": "COC(=O)C1COC(C(C)(C)C)C1 + O (water) ⇌ CC(C)(C)C1CC(C(=O)O)CO1 + CO (methanol)", "type": "hydrolysis of the C(=O)-O bond", "delta_h_kj_per_mol": 20.2, "delta_g_kj_per_mol": 16.3}
{"reaction": "COC(=O)C1COC(C(C)(C)C)C1 + ClCl (chlorine) ⇌ COC(=O)C1COC(C(C)(C)C)C1Cl + Cl (hydrogen chloride)", "type": "chlorination of a saturated carbon", "delta_h_kj_per_mol": -120.9, "delta_g_kj_per_mol": -116.7}
{"reaction": "COC(=O)C1COC(C)C1 + O (water) ⇌ CC1CC(C(=O)O)CO1 + CO (methanol)", "type": "hydrolysis of the C(=O)-O bond", "delta_h_kj_per_mol": 20.9, "delta_g_kj_per_mol": 15.6}
{"reaction": "COC(=O)C1COC(C)C1 + ClCl (chlorine) ⇌ COC(=O)C1COC(CCl)C1 + Cl (hydrogen chloride)", "type": "chlorination of a saturated carbon", "delta_h_kj_per_mol": -115.0, "delta_g_kj_per_mol": -112.2}
{"reaction": "COC(=O)C1COC(C)C1 + C (methane) ⇌ CC1COC(C)C1 + COC=O (methyl formate)", "type": "exchange of groups with methane", "delta_h_kj_per_mol": 38.6, "delta_g_kj_per_mol": 28.5}
{"reaction": "COC(=O)C1COC(C)C1 + ClCl (chlorine) ⇌ COC(=O)C1COC(C)C1Cl + Cl (hydrogen chloride)", "type": "chlorination of a saturated carbon", "delta_h_kj_per_mol": -123.1, "delta_g_kj_per_mol": -120.5}